**Calculated electron affinities of radicals (isolated molecules, 298.15 K, machine-learned potential, ±0.6 kcal/mol)**

{"radical": "COCC(C)C[NH]", "anion": "COCC(C)C[NH-]", "electron_affinity_kcal_per_mol": 18.9}
{"radical": "CN(C)c1cccc(C(=O)N[CH]C(N)=O)c1", "anion": "CN(C)c1cccc(C(=O)N[CH-]C(N)=O)c1", "electron_affinity_kcal_per_mol": 37.7}
{"radical": "O=C(OC[S])c1ccccc1", "anion": "O=C(OC[S-])c1ccccc1", "electron_affinity_kcal_per_mol": 57.8}
{"radical": "[CH2]C(=O)Oc1ccnc(C(C)(C)C)n1", "anion": "[CH2-]C(=O)Oc1ccnc(C(C)(C)C)n1", "electron_affinity_kcal_per_mol": 60.2}
{"radical": "CN(C)c1cccc(C(=O)[N]CC(N)=O)c1", "anion": "CN(C)c1cccc(C(=O)[N-]CC(N)=O)c1", "electron_affinity_kcal_per_mol": 77.8}
{"radical": "CN(C)c1cccc(C(=O)NCC([NH])=O)c1", "anion": "CN(C)c1cccc(C(=O)NCC([NH-])=O)c1", "electron_affinity_kcal_per_mol": 78.7}